Heats of reaction (computed, gas phase, 298.15 K, ±0.019 to 0.05 eV):

reaction: type | reaction enthalpy (eV) | Gibbs energy of reaction (eV)
Cc1ccc(C2CO2)cc1 + ClCl = ClCc1ccc(C2CO2)cc1 + Cl: chlorination of a saturated carbon | -1.181 | -1.138
Cc1ccc(C2CO2)cc1 + ClCl = Cc1ccc(C2CO2)c(Cl)c1 + Cl: chlorination of the aromatic ring | -1.276 | -1.251
COc1ccc2nc(C(C)=O)[nH]c2c1 + CO = COc1ccc2nc(C(C)(O)OC)[nH]c2c1: addition of methanol to the carbonyl group | -0.296 | 0.299
COc1ccc2nc(C(C)=O)[nH]c2c1 + C#N = COc1ccc2nc(C(C)(O)C#N)[nH]c2c1: addition of hydrogen cyanide to the carbonyl group | -0.256 | 0.257
COC(=O)CNC(=O)NCCc1ccccc1 + ClCl = COC(=O)CNC(=O)NCCc1ccccc1Cl + Cl: chlorination of the aromatic ring | -1.289 | -1.242
COC(=O)CNC(=O)NCCc1ccccc1 + O[N+](=O)[O-] = COC(=O)CNC(=O)NCCc1ccccc1[N+](=O)[O-] + O: nitration of the aromatic ring with nitric acid | -1.232 | -1.106
COP(=O)(CC(F)(F)F)OC + ClCl = COP(=O)(CC(F)(F)F)OCCl + Cl: chlorination of a saturated carbon | -1.277 | -1.230
COP(=O)(CC(F)(F)F)OC + C = CCP(=O)(OC)OC + FC(F)F: exchange of groups with methane | 0.237 | 0.138
CN(CC(C)(C)C)C(=O)CS(C)(=O)=O + O = CNCC(C)(C)C + CS(=O)(=O)CC(=O)O: hydrolysis of the C(=O)-N bond | 0.465 | 0.324
CN(CC(C)(C)C)C(=O)CS(C)(=O)=O + C = CC(C)C + CCN(C)C(=O)CS(C)(=O)=O: exchange of groups with methane | 0.245 | 0.095
CCCC(=O)c1cccc(N(C)C)c1 + NO = CCCC(=NO)c1cccc(N(C)C)c1 + O: oxime formation | -0.394 | -0.308
CCCC(=O)c1cccc(N(C)C)c1 + C = CC(=O)c1cccc(N(C)C)c1 + CCC: exchange of groups with methane | 0.116 | 0.034
Cc1nc(CN)cs1 + ClCl = Cc1nc(CN)c(Cl)s1 + Cl: chlorination of the aromatic ring | -1.041 | -1.025
Cc1nc(CN)cs1 + C = CN + Cc1csc(C)n1: exchange of groups with methane | 0.190 | 0.105
OCCc1cncnn1 = O=CCc1cncnn1 + [H][H]: loss of hydrogen from the alcohol | 0.867 | 0.463
OCCc1cncnn1 + O[N+](=O)[O-] = O=[N+]([O-])c1ncnnc1CCO + O: nitration of the aromatic ring with nitric acid | -0.989 | -0.943
COCCc1nnon1 + ClCl = COCC(Cl)c1nnon1 + Cl: chlorination of a saturated carbon | -1.107 | -1.086
COCCc1nnon1 + C = CCc1nnon1 + COC: exchange of groups with methane | 0.228 | 0.156
OC1NCCS1 + ClCl = OC1NC(Cl)CS1 + Cl: chlorination of a saturated carbon | -1.531 | -1.496
OC1NCCS1 = O=C1NCCS1 + [H][H]: loss of hydrogen from the alcohol | -0.097 | -0.471
C#CN(O)c1cc(C(O)C2(NO)SCCC2F)ncn1 + O[N+](=O)[O-] = C#CN(O)c1ncnc(C(O)C2(NO)SCCC2F)c1[N+](=O)[O-] + O: nitration of the aromatic ring with nitric acid | -0.703 | -0.586
C#CN(O)c1cc(C(O)C2(NO)SCCC2F)ncn1 + OO = C#CN(O)c1cc(C(O)C2(NO)C(F)CCS2=O)ncn1 + O: oxidation of the sulfur atom with hydrogen peroxide | -2.173 | -2.073
CP(C)c1ccc2ccccc2c1OCc1ccccc1 + C = COc1c(P(C)C)ccc2ccccc12 + Cc1ccccc1: exchange of groups with methane | 0.244 | 0.085
CP(C)c1ccc2ccccc2c1OCc1ccccc1 + O[N+](=O)[O-] = CP(C)c1ccc2cc([N+](=O)[O-])ccc2c1OCc1ccccc1 + O: nitration of the aromatic ring with nitric acid | -1.348 | -1.258